**Acidities (calculated, isolated molecules, 298.15 K, ±2 kJ/mol)**

**C=Cc1ccc(C(C)C)[nH]1**

ion formed: atom | deprotonation enthalpy (kJ/mol)
C=Cc1ccc(C(C)C)[n-]1: N | 1471

**CSc1ccc(S)o1**

CSc1ccc([S-])o1: S | 1388

**CN(C)C1CCCCC1C(=O)O**

CN(C)C1CCCCC1C(=O)[O-]: O | 1441
CN(C)C1CCCC[C-]1C(=O)O: C | 1533

**CS(=O)(=O)c1cc(Cl)cc([N+](=O)[O-])c1**

[CH2-]S(=O)(=O)c1cc(Cl)cc([N+](=O)[O-])c1: C | 1461

**O=C(CC1CC1)OCS**

O=C(CC1CC1)OC[S-]: S | 1448
O=C([CH-]C1CC1)OCS: C | 1516

**C=CCC(=O)Nc1cccc(CO)c1**

C=CCC(=O)[N-]c1cccc(CO)c1: N | 1438
C=C[CH-]C(=O)Nc1cccc(CO)c1: C | 1474
C=CCC(=O)Nc1cccc(C[O-])c1: O | 1528